# Calculated geometry and vibrations (isolated molecules, Å, at the energy minimum)

## CSCNC(=O)OCCN, C5H12N2O2S

22
CSCNC(=O)OCCN C5H12N2O2S
H 2.675 -2.675 0.697
H -1.163 0.551 -1.655
H 0.927 -2.493 0.851
S -2.471 2.840 -0.258
C 1.776 -2.336 0.179
N -1.338 0.384 -0.679
H -3.391 0.699 -0.514
H -1.135 2.911 1.747
O -0.236 -0.046 1.277
H 1.576 -4.040 -0.932
N 1.676 -3.047 -1.092
H -0.121 2.790 0.291
O 0.755 -0.341 -0.744
C 1.922 -0.856 -0.076
H -2.455 0.781 0.990
H 2.071 -0.311 0.853
H 0.841 -2.748 -1.580
H 2.737 -0.671 -0.769
C -0.267 0.001 0.068
H -0.906 4.323 0.693
C -2.462 1.042 -0.065
C -1.012 3.242 0.719

Harmonic vibrations (cm^-1): 36, 42, 65, 82, 94, 142, 178, 203, 237, 272, 315, 347, 408, 481, 538, 550, 692, 713, 763, 787, 841, 863, 897, 918, 976, 981, 1030, 1053, 1109, 1151, 1172, 1196, 1247, 1285, 1304, 1335, 1354, 1365, 1408, 1443, 1466, 1475, 1484, 1487, 1514, 1547, 1659, 1787, 3016, 3050, 3078, 3081, 3095, 3141, 3148, 3152, 3157, 3508, 3593, 3633
Zero-point energy: 484.1 kJ/mol
Entropy at 298.15 K (vibrations below 60 cm^-1 counted as 60): 463.8 J/(mol K)
Rotational constants (GHz): 3.059, 0.466, 0.444

## CSCNC(=O)OCN, C4H10N2O2S

19
CSCNC(=O)OCN C4H10N2O2S
O 0.334 -1.467 -0.068
H -0.823 1.630 1.842
S -2.279 2.297 0.045
H 1.422 -2.946 -1.919
H -1.816 -0.676 0.287
C -0.750 2.594 -0.859
H -0.373 1.673 -1.297
H 2.195 -1.926 0.707
O 1.043 0.396 1.002
C 0.148 -0.319 0.610
H 1.402 -3.798 -0.518
H 2.211 -1.006 -0.808
C 1.735 -1.821 -0.271
N -1.180 -0.096 0.806
N 1.837 -3.028 -1.003
H 0.006 3.024 -0.206
H -0.987 3.293 -1.657
C -1.649 1.166 1.310
H -2.478 1.011 1.997

Harmonic vibrations (cm^-1): 37, 61, 71, 93, 121, 163, 184, 237, 317, 352, 388, 414, 511, 535, 699, 720, 764, 789, 810, 895, 936, 950, 977, 995, 1058, 1164, 1192, 1250, 1263, 1290, 1336, 1365, 1389, 1420, 1465, 1474, 1487, 1522, 1551, 1681, 1780, 3051, 3080, 3097, 3141, 3148, 3153, 3157, 3537, 3626, 3640
Zero-point energy: 408.7 kJ/mol
Entropy at 298.15 K (vibrations below 60 cm^-1 counted as 60): 440.1 J/(mol K)
Rotational constants (GHz): 3.225, 0.590, 0.574

## CSCNC(=O)OCN(C)C, C6H14N2O2S

25
CSCNC(=O)OCN(C)C C6H14N2O2S
O -1.220 0.568 -0.687
C -1.944 -0.701 -0.789
C 0.508 2.666 1.632
H 0.132 2.153 2.513
N -1.154 -1.775 -1.257
C 2.442 0.717 1.603
H 2.002 0.324 2.516
H -0.197 -2.501 -2.956
H -1.419 -1.263 -3.262
H 0.277 -3.164 -0.671
H 3.503 0.479 1.575
H -2.732 -0.488 -1.505
H -0.569 -2.356 0.661
H -2.347 -0.927 0.193
C -0.810 0.925 0.547
S 2.309 2.512 1.550
C -0.132 -2.217 -0.324
H 0.694 -1.500 -0.235
N -0.189 2.133 0.494
O -0.986 0.279 1.557
C -0.618 -1.566 -2.590
H 0.014 2.500 -0.420
H 0.167 -0.800 -2.614
H 1.957 0.270 0.739
H 0.314 3.732 1.729

Harmonic vibrations (cm^-1): 25, 49, 69, 78, 96, 108, 167, 198, 214, 236, 256, 260, 332, 345, 399, 466, 487, 512, 628, 687, 713, 764, 785, 853, 862, 903, 976, 982, 1044, 1070, 1078, 1101, 1125, 1158, 1191, 1238, 1265, 1285, 1333, 1357, 1364, 1385, 1412, 1447, 1465, 1468, 1474, 1484, 1487, 1499, 1507, 1512, 1529, 1549, 1778, 2977, 2987, 3050, 3079, 3082, 3085, 3100, 3126, 3140, 3143, 3147, 3152, 3171, 3642
Zero-point energy: 555.9 kJ/mol
Entropy at 298.15 K (vibrations below 60 cm^-1 counted as 60): 488.2 J/(mol K)
Rotational constants (GHz): 1.712, 0.479, 0.439

## CSCNC(=O)OC[N+](=O)[O-], C4H8N2O4S

19
CSCNC(=O)OC[N+](=O)[O-] C4H8N2O4S
H 1.745 -0.256 1.216
C 0.168 0.819 0.580
C -0.866 -2.381 -0.037
O -1.011 1.053 0.502
O 0.232 0.233 -2.291
O 1.117 1.470 -0.177
C 0.585 2.272 -1.166
H -0.305 2.808 -0.854
O -0.265 2.093 -3.301
H 0.413 -1.084 3.179
H -1.010 -0.633 2.223
N 0.147 1.444 -2.358
N 0.778 -0.053 1.405
H -1.865 -2.008 0.173
H 1.361 2.931 -1.536
S 0.035 -2.677 1.495
C 0.010 -1.006 2.172
H -0.937 -3.341 -0.544
H -0.335 -1.683 -0.679

Harmonic vibrations (cm^-1): 40, 48, 61, 81, 99, 116, 183, 208, 279, 321, 339, 364, 459, 537, 569, 588, 686, 713, 723, 766, 785, 856, 914, 969, 982, 1048, 1090, 1114, 1212, 1242, 1283, 1307, 1335, 1369, 1384, 1414, 1468, 1472, 1477, 1493, 1557, 1638, 1821, 3053, 3083, 3124, 3147, 3150, 3153, 3205, 3634
Zero-point energy: 370.6 kJ/mol
Entropy at 298.15 K (vibrations below 60 cm^-1 counted as 60): 462.2 J/(mol K)
Rotational constants (GHz): 1.891, 0.525, 0.454

## CSCOC(=O)NCC(=O)O, C5H9NO4S

20
CSCOC(=O)NCC(=O)O C5H9NO4S
H -1.833 2.800 -0.234
O 1.488 -3.041 -2.374
O 0.794 0.293 0.092
H -0.084 2.435 -0.159
H -0.294 -3.270 -0.447
C 0.118 -2.277 -0.618
O 0.013 -1.423 -2.875
C 0.537 2.212 2.546
N -0.829 -1.276 -0.220
H 1.299 2.625 1.891
H 1.017 -2.182 -0.014
S -1.107 2.704 1.988
C 0.510 -2.167 -2.076
C -0.370 -0.005 -0.035
H 0.638 1.133 2.590
H -1.768 -1.346 -0.571
O -1.404 0.855 0.019
H 0.651 2.632 3.543
H 1.686 -2.927 -3.312
C -1.061 2.224 0.266

Harmonic vibrations (cm^-1): 14, 32, 45, 59, 81, 101, 166, 213, 272, 290, 341, 355, 444, 494, 527, 573, 643, 671, 703, 715, 772, 794, 875, 878, 938, 981, 1012, 1040, 1079, 1166, 1196, 1258, 1304, 1308, 1330, 1358, 1374, 1432, 1452, 1457, 1474, 1483, 1555, 1792, 1834, 3059, 3087, 3094, 3143, 3151, 3164, 3168, 3640, 3775
Zero-point energy: 401.7 kJ/mol
Entropy at 298.15 K (vibrations below 60 cm^-1 counted as 60): 472.8 J/(mol K)
Rotational constants (GHz): 2.699, 0.392, 0.375

## CSCOC(=O)NCC(C)(C)C, C8H17NO2S

29
CSCOC(=O)NCC(C)(C)C C8H17NO2S
C -0.070 0.299 1.677
C 0.296 0.068 -1.638
N 0.255 -1.097 -0.958
H -0.520 0.454 2.658
H 2.311 -0.755 2.536
C -0.755 1.262 -3.376
H -1.082 0.955 -4.365
H -0.431 -3.139 1.593
H -0.183 3.710 -1.901
H 1.830 -2.456 2.544
H 1.956 -0.679 0.099
O 1.047 0.991 -1.416
C 1.102 -1.349 0.187
C -1.092 3.283 -1.487
C -0.756 -2.101 1.693
H 1.028 -1.307 3.615
H 0.208 1.763 -3.426
H -1.219 -1.988 2.674
H -0.824 0.527 0.923
H -0.843 2.644 -0.647
C 0.420 -1.140 1.545
H -1.750 4.084 -1.156
C 1.460 -1.433 2.622
H 0.751 1.005 1.555
H -0.449 -1.758 -1.231
S -2.005 2.387 -2.760
H -1.524 -1.905 0.944
O -0.630 0.051 -2.630
H 1.470 -2.376 0.126

Harmonic vibrations (cm^-1): 18, 34, 46, 73, 83, 99, 164, 204, 227, 248, 256, 274, 281, 293, 333, 353, 375, 402, 422, 466, 485, 606, 681, 709, 757, 770, 786, 864, 921, 927, 954, 954, 962, 980, 985, 1017, 1045, 1058, 1090, 1169, 1239, 1253, 1265, 1297, 1304, 1343, 1356, 1372, 1394, 1403, 1405, 1433, 1452, 1474, 1479, 1482, 1485, 1492, 1494, 1512, 1515, 1526, 1566, 1787, 3022, 3025, 3030, 3042, 3058, 3092, 3097, 3100, 3102, 3105, 3108, 3112, 3114, 3150, 3162, 3164, 3664
Zero-point energy: 657.1 kJ/mol
Entropy at 298.15 K (vibrations below 60 cm^-1 counted as 60): 513.9 J/(mol K)
Rotational constants (GHz): 1.556, 0.383, 0.359